Car of single atoms of S, S26, computed

Start (Å):
S -7.66 -0.03 -0.01
S -5.44 -0.04 0.07
S -3.19 0.05 -0.06
S -0.96 0.00 0.02
S 1.33 -0.08 -0.21
S 3.63 -0.03 -0.05
S 5.82 0.06 0.05
S 7.57 0.39 0.03
S 7.75 2.75 -0.07
S 5.80 3.12 -0.02
S 3.77 3.35 0.07
S 2.60 5.51 -0.08
S 0.90 6.03 0.05
S -1.36 6.23 0.14
S -3.33 5.61 0.04
S -4.31 3.59 -0.02
S -6.34 3.06 0.02
S -7.62 2.21 -0.07
S -2.38 -2.37 0.02
S -6.73 -2.39 0.11
S -5.61 -4.27 -0.10
S -3.50 -4.11 0.01
S 6.76 -2.29 0.01
S 2.52 -2.42 -0.06
S 3.40 -4.27 -0.16
S 5.68 -4.32 0.12

Relaxed: S8, S7, 2 S4 and S3
Energy released: 531 kcal/mol, ±2%

Relaxed positions (Å):
S (-3.58, -0.26, 0.83); S (-4.63, 0.14, 2.38); S (-0.74, 0.98, 2.17); S (0.29, 1.38, 0.60); S (-0.27, 1.12, -2.09); S (1.58, 0.71, -2.33); S (3.80, -0.18, 0.63); S (4.93, 0.23, -0.84); S (4.94, 2.35, -0.96); S (3.86, 2.95, 0.49); S (0.29, 3.50, 0.59); S (0.95, 3.91, -1.28); S (-0.63, 3.21, -2.37); S (-2.23, 6.32, -2.14); S (-2.15, 5.84, -0.28); S (-3.35, 4.20, 0.06); S (-3.10, 3.61, 1.87); S (-3.90, 0.79, -0.74); S (1.24, -1.92, 2.20); S (-0.88, -2.48, 1.93); S (-0.97, -4.35, 1.59); S (2.20, -3.46, 1.43); S (2.21, -3.06, -0.64); S (-0.90, -1.93, -0.69); S (-0.96, -3.79, -1.09); S (1.09, -4.48, -1.44)

Heated to 2200 K, 1.5 ps at each temperature: S4, 2 S3 and 8 S2